Bond dissociation enthalpies (calculated, isolated molecules, 298.15 K, ±2 kJ/mol):

O=C1CC(c2ccccc2)N1:

| bond | radicals formed | bond dissociation enthalpy (kJ/mol) |
| --- | --- | --- |
| C-H | O=C1C[C](c2ccccc2)N1 + hydrogen atom ([H]) | 359.8 |
| C-H | O=C1[CH]C(c2ccccc2)N1 + hydrogen atom ([H]) | 423.2 |
| C-C | O=C1C[CH]N1 + phenyl radical ([c]1ccccc1) | 428.5 |
| N-H | O=C1CC(c2ccccc2)[N]1 + hydrogen atom ([H]) | 457.6 |
| C-H | O=C1CC(c2c[c]ccc2)N1 + hydrogen atom ([H]) | 471.5 |
| C-H | O=C1CC(c2[c]cccc2)N1 + hydrogen atom ([H]) | 472.0 |
| C-H | O=C1CC(c2cc[c]cc2)N1 + hydrogen atom ([H]) | 473.0 |

COC(=O)c1cc(SC)ccc1C=O:

| bond | radicals formed | bond dissociation enthalpy (kJ/mol) |
| --- | --- | --- |
| C-S | COC(=O)c1cc([S])ccc1C=O + methyl radical ([CH3]) | 290.3 |
| C-O | methyl radical ([CH3]) + CSc1ccc(C=O)c(C([O])=O)c1 | 364.2 |
| C-S | COC(=O)c1c[c]ccc1C=O + C[S] | 365.8 |
| C-H | COC(=O)c1cc(SC)ccc1[C]=O + hydrogen atom ([H]) | 377.5 |
| C-H | [CH2]Sc1ccc(C=O)c(C(=O)OC)c1 + hydrogen atom ([H]) | 396.0 |
| C-C | COC(=O)c1[c]ccc(SC)c1 + formyl radical ([CH]=O) | 404.6 |
| C-H | [CH2]OC(=O)c1cc(SC)ccc1C=O + hydrogen atom ([H]) | 416.0 |
| C-O | methoxy radical (C[O]) + CSc1ccc(C=O)c([C]=O)c1 | 417.6 |
| C-C | CO[C]=O + CSc1c[c]c(C=O)cc1 | 434.0 |
| C-H | COC(=O)c1cc(SC)[c]cc1C=O + hydrogen atom ([H]) | 470.0 |
| C-H | COC(=O)c1[c]c(SC)ccc1C=O + hydrogen atom ([H]) | 472.3 |
| C-H | COC(=O)c1cc(SC)c[c]c1C=O + hydrogen atom ([H]) | 480.9 |

O=C(C=CCBr)CF:

| bond | radicals formed | bond dissociation enthalpy (kJ/mol) |
| --- | --- | --- |
| C-Br | [CH2]C=CC(=O)CF + bromine atom ([Br]) | 215.5 |
| C-H | O=C(C=C[CH]Br)CF + hydrogen atom ([H]) | 341.0 |
| C-C | O=[C]C=CCBr + [CH2]F | 346.2 |
| C-H | O=C([CH]F)C=CCBr + hydrogen atom ([H]) | 377.9 |
| C-C | O=[C]CF + [CH]=CCBr | 407.4 |
| C-C | [CH]=CC(=O)CF + [CH2]Br | 425.0 |
| C-F | [CH2]C(=O)C=CCBr + fluorine atom ([F]) | 432.8 |
| C-H | O=C(C=[C]CBr)CF + hydrogen atom ([H]) | 450.9 |
| C-H | O=C([C]=CCBr)CF + hydrogen atom ([H]) | 459.8 |